Calculated electron affinities of radicals (gas phase, 298.15 K, ±0.5 kcal/mol)

radical	anion	electron affinity (kcal/mol)
CS[CH]C(=O)CSC	CS[CH-]C(=O)CSC	45.8
NC([CH]C(=O)O)CBr	NC([CH-]C(=O)O)CBr	53.9
C[N]S(=O)(=O)CCN	C[N-]S(=O)(=O)CCN	68.3
C=CC(=C)B([O])O	C=CC(=C)B([O-])O	73.3
[O]B(O)C(F)CC1CC1	[O-]B(O)C(F)CC1CC1	75.6
NC(CBr)CC([O])=O	NC(CBr)CC(=O)[O-]	88.9